# Conformers of COC(CCl)(Cc1ccc(Cl)cc1)OC, calculated (gas phase, atoms numbered as in the SMILES, hydrogens last, machine-learned potential, ±0.1 kcal/mol)

conformer,shape,relative energy (kcal/mol)
1,C1-O2-C3-C4 -58°; O2-C3-C4-Cl5 -175°; O2-C3-C6-C7 69°; C3-C6-C7-C8 -75°; O2-C3-O14-C15 63°,0.00
2,C1-O2-C3-C4 -174°; O2-C3-C4-Cl5 172°; O2-C3-C6-C7 -69°; C3-C6-C7-C8 -66°; O2-C3-O14-C15 -60°,1.32
3,C1-O2-C3-C4 -61°; O2-C3-C4-Cl5 81°; O2-C3-C6-C7 73°; C3-C6-C7-C8 108°; O2-C3-O14-C15 58°,2.48
4,C1-O2-C3-C4 -177°; O2-C3-C4-Cl5 -67°; O2-C3-C6-C7 -72°; C3-C6-C7-C8 115°; O2-C3-O14-C15 -53°,3.10